Computed bond lengths and angles (gas phase, atoms numbered as in the SMILES, hydrogens last)

**O=C[C@@H]1C(=O)OC[C@H]1[C@H]1CO1**

bond,length (Å)
O1=C2,1.206
C2-C3,1.508
C3-C4,1.521
C4=O5,1.195
C4-O6,1.349
O6-C7,1.439
C7-C8,1.527
C8-C9,1.502
C9-C10,1.461
C10-O11,1.432
C8-C3,1.521
O11-C9,1.430

angle,value (degrees)
O1-C2-C3,122.6
C2-C3-C4,111.5
C2-C3-C8,115.7
C4-C3-C8,104.1
C3-C4-O5,127.4
C3-C4-O6,109.2
O5-C4-O6,123.4
C4-O6-C7,110.7
O6-C7-C8,106.0
C7-C8-C9,115.2
C7-C8-C3,101.5
C9-C8-C3,113.0
C8-C9-C10,123.1
C8-C9-O11,115.8

**CO[C@@H](N)C(=O)OCSC**

bond,length (Å)
C1-O2,1.417
O2-C3,1.420
C3-N4,1.421
C3-C5,1.526
C5=O6,1.204
C5-O7,1.341
O7-C8,1.439
C8-S9,1.777
S9-C10,1.801

angle,value (degrees)
C1-O2-C3,112.8
O2-C3-N4,111.5
O2-C3-C5,109.6
N4-C3-C5,109.5
C3-C5-O6,124.6
C3-C5-O7,111.0
O6-C5-O7,124.3
C5-O7-C8,114.7
O7-C8-S9,109.5
C8-S9-C10,98.7

**O=[N+]([O-])/C=N/CCc1ccccc1**

bond,length (Å)
O1=N2,1.227
N2-O3,1.213
N2-C4,1.485
C4=N5,1.248
N5-C6,1.452
C6-C7,1.533
C7-C8,1.503
C8:C9,1.395
C9:C10,1.390
C10:C11,1.391
C11:C12,1.390
C12:C13,1.391
C13:C8,1.395

angle,value (degrees)
O1-N2-O3,126.4
O1-N2-C4,114.1
O3-N2-C4,119.5
N2-C4-N5,119.1
C4-N5-C6,117.0
N5-C6-C7,108.8
C6-C7-C8,111.6
C7-C8-C9,120.4
C7-C8-C13,120.8
C9-C8-C13,118.7
C8-C9-C10,120.8
C9-C10-C11,120.0
C10-C11-C12,119.7
C11-C12-C13,120.1

**O=[N+]([O-])/C=N\CCc1ccccc1**

bond,length (Å)
O1=N2,1.221
N2-O3,1.220
N2-C4,1.503
C4=N5,1.249
N5-C6,1.454
C6-C7,1.534
C7-C8,1.504
C8:C9,1.394
C9:C10,1.392
C10:C11,1.389
C11:C12,1.392
C12:C13,1.389
C13:C8,1.396

angle,value (degrees)
O1-N2-O3,126.1
O1-N2-C4,119.5
O3-N2-C4,114.4
N2-C4-N5,127.2
C4-N5-C6,124.7
N5-C6-C7,108.3
C6-C7-C8,111.7
C7-C8-C9,120.9
C7-C8-C13,120.4
C9-C8-C13,118.7
C8-C9-C10,120.8
C9-C10-C11,120.0
C10-C11-C12,119.7
C11-C12-C13,120.1

**CS[C@@H](O)C(=O)CC1CC1**

bond,length (Å)
C1-S2,1.802
S2-C3,1.823
C3-O4,1.388
C3-C5,1.523
C5=O6,1.215
C5-C7,1.507
C7-C8,1.507
C8-C9,1.503
C9-C10,1.505
C10-C8,1.500

angle,value (degrees)
C1-S2-C3,99.1
S2-C3-O4,113.4
S2-C3-C5,108.1
O4-C3-C5,110.1
C3-C5-O6,118.0
C3-C5-C7,119.8
O6-C5-C7,122.1
C5-C7-C8,114.2
C7-C8-C9,118.5
C7-C8-C10,118.5
C9-C8-C10,60.1
C8-C9-C10,59.8
C9-C10-C8,60.0

**N#Cc1ccc(-c2nccc(C(=O)O)n2)cc1**

bond,length (Å)
N1#C2,1.158
C2-C3,1.435
C3:C4,1.396
C4:C5,1.385
C5:C6,1.397
C6-C7,1.480
C7:N8,1.337
N8:C9,1.331
C9:C10,1.388
C10:C11,1.383
C11-C12,1.507
C12=O13,1.199
C12-O14,1.333
C11:N15,1.332
C6:C16,1.396
C16:C17,1.385
C17:C3,1.396
N15:C7,1.339

angle,value (degrees)
N1-C2-C3,179.9
C2-C3-C4,119.9
C2-C3-C17,119.9
C4-C3-C17,120.2
C3-C4-C5,119.8
C4-C5-C6,120.3
C5-C6-C7,119.8
C5-C6-C16,119.6
C7-C6-C16,120.7
C6-C7-N8,117.3
C6-C7-N15,117.9
N8-C7-N15,124.7
C7-N8-C9,117.2
N8-C9-C10,122.6